# Computed enthalpies of isomers (gas phase, 298.15 K)

## C8H14N2O2 (±2 kJ/mol)

isomer: enthalpy above the lowest of these (kJ/mol)
CN(C)CC(=O)/C=C\CC(N)=O: 120
NC(=O)CN(C=O)CC1CCC1: 71
NC[C@@H]1C[C@H](C(N)=O)CCC1=O: 0
O=C(O)[C@@H]1CNC[C@H]2CCN[C@H]21: 34
O=C(O)[C@@]12CCCN[C@@H]1CCN2: 29
C=CCCC(=O)NCNC(C)=O: 29

## C5H9Cl (±0.7 kJ/mol)

CC/C(C)=C/Cl: 0
CC/C(C)=C\Cl: 0

## C10H18ClF3NO4PS (±1.3 kJ/mol)

CO[C@@]1(OC(F)(F)F)CNC[C@@](Cl)(S(C)(=O)=O)[C@@H]1P(C)C: 5
CO[C@@]1(OC(F)(F)F)CNC[C@](Cl)(S(C)(=O)=O)[C@H]1P(C)C: 0
CO[C@@]1(OC(F)(F)F)CNC[C@@](Cl)(S(C)(=O)=O)[C@H]1P(C)C: 1
CO[C@@]1(OC(F)(F)F)CNC[C@](Cl)(S(C)(=O)=O)[C@@H]1P(C)C: 9